Calculated positions (Å), a relaxed molecule. Atoms in the order of the SMILES, hydrogens last

# COC(=O)c1ccc(C#N)cc1

| atom | x (Å) | y (Å) | z (Å) |
| --- | --- | --- | --- |
| C1 | -3.108 | -1.017 | 1.813 |
| O2 | -1.763 | -0.868 | 1.338 |
| C3 | -1.631 | 0.006 | 0.332 |
| O4 | -2.551 | 0.618 | -0.148 |
| C5 | -0.218 | 0.137 | -0.123 |
| C6 | 0.816 | -0.599 | 0.453 |
| C7 | 2.117 | -0.435 | 0.000 |
| C8 | 2.379 | 0.468 | -1.032 |
| C9 | 3.725 | 0.643 | -1.498 |
| N10 | 4.812 | 0.784 | -1.873 |
| C11 | 1.344 | 1.204 | -1.612 |
| C12 | 0.048 | 1.035 | -1.154 |
| H13 | -3.484 | -0.064 | 2.174 |
| H14 | -3.052 | -1.739 | 2.619 |
| H15 | -3.752 | -1.376 | 1.015 |
| H16 | 0.601 | -1.293 | 1.251 |
| H17 | 2.928 | -0.997 | 0.437 |
| H18 | 1.562 | 1.898 | -2.410 |
| H19 | -0.773 | 1.593 | -1.582 |